## Computed conformers (gas phase, atoms numbered as in the SMILES, hydrogens last, ±0.004 eV)

### OCCc1cc(-c2cccs2)n[nH]1

conformer: shape, relative energy (eV)
1: H14-O1-C2-C3 178°; O1-C2-C3-C4 -67°; C2-C3-C4-C5 -131°; C5-C6-C7-C8 1°; hydrogen bond N13-H···O1 2.23 Å, 0.000
2: H14-O1-C2-C3 74°; O1-C2-C3-C4 64°; C2-C3-C4-C5 142°; C5-C6-C7-C8 5°; hydrogen bond N13-H···O1 2.19 Å, 0.023
3: H14-O1-C2-C3 -72°; O1-C2-C3-C4 -64°; C2-C3-C4-C5 -143°; C5-C6-C7-C8 179°; hydrogen bond N13-H···O1 2.18 Å, 0.038
4: H14-O1-C2-C3 75°; O1-C2-C3-C4 -60°; C2-C3-C4-C5 -94°; C5-C6-C7-C8 1°, 0.048
5: H14-O1-C2-C3 -76°; O1-C2-C3-C4 60°; C2-C3-C4-C5 93°; C5-C6-C7-C8 178°, 0.064

### O=S(=O)(Nc1ncnc(Cc2ccccc2)n1)[C@H]1NCCCS1

1: O1-S2-N4-C5 47°; S2-N4-C5-N6 10°; N8-C9-C10-C11 90°; C9-C10-C11-C12 86°; O1-S2-C18-N19 52°; S2 on C18 axial, 0.000
2: O1-S2-N4-C5 170°; S2-N4-C5-N6 4°; N8-C9-C10-C11 -81°; C9-C10-C11-C12 90°; O1-S2-C18-N19 -64°; S2 on C18 axial, 0.054
3: O1-S2-N4-C5 -170°; S2-N4-C5-N6 -31°; N8-C9-C10-C11 84°; C9-C10-C11-C12 -88°; O1-S2-C18-N19 -67°; S2 on C18 axial, 0.059
4: O1-S2-N4-C5 21°; S2-N4-C5-N6 37°; N8-C9-C10-C11 89°; C9-C10-C11-C12 -87°; O1-S2-C18-N19 -56°; S2 on C18 axial, 0.087
5: O1-S2-N4-C5 50°; S2-N4-C5-N6 8°; N8-C9-C10-C11 -88°; C9-C10-C11-C12 -90°; O1-S2-C18-N19 61°; S2 on C18 axial, 0.093